**Reaction enthalpies from bond strengths, calculated (isolated molecules, 298.15 K, bond dissociation enthalpies in kJ/mol, machine-learned potential, ±1.8 kJ/mol)**

C[SiH2]C(C)=O + OO (hydrogen peroxide) -> C[SiH2]O + CC(=O)O (acetic acid)
Broken: Si-C in C[SiH2]C(C)=O 304.6, O-O in OO (hydrogen peroxide) 209.5
Formed: Si-O in C[SiH2]O 532.5, C-O in CC(=O)O (acetic acid) 457.5
ΔH = 514.1 - 990.0 = -475.9 kJ/mol

C[SiH2]C(C)C + O (water) -> C[SiH2]C(C)O + C (methane)
Broken: C-C in C[SiH2]C(C)C 354.0, O-H in O (water) 496.4
Formed: C-O in C[SiH2]C(C)O 368.8, C-H in C (methane) 438.0
ΔH = 850.4 - 806.8 = 43.6 kJ/mol